**Computed vibrations of CC#CCO/C=C/C(C)C, C9H14O (gas phase, harmonic)**

Frequencies (harmonic, cm-1): 20, 37, 40, 102, 122, 146, 217, 231, 256, 268, 300, 328, 364, 372, 452, 468, 510, 624, 775, 826, 875, 929, 956, 963, 972, 986, 1045, 1057, 1058, 1139, 1150, 1170, 1209, 1217, 1294, 1310, 1344, 1346, 1388, 1400, 1407, 1418, 1420, 1491, 1493, 1493, 1496, 1498, 1508, 1516, 1710, 2320, 3026, 3027, 3030, 3031, 3049, 3097, 3103, 3116, 3117, 3118, 3124, 3125, 3167, 3193
Zero-point energy: 130.6 kcal/mol
Entropy at 298.15 K (vibrations below 60 cm^-1 counted as 60): 461.7 J/(mol K)
Rotational constants (GHz): 1.631, 0.708, 0.545